# Calculated conformers of C=C(C)c1ccc(CN)cc1 (gas phase, atoms numbered as in the SMILES, hydrogens last, from a machine-learned potential, ±0.004 eV)

conformer	shape	energy above the lowest (eV)
1	C1-C2-C4-C5 28°; C6-C7-C8-N9 -84°; C7-C8-N9-H21 -57°	0.000
2	C1-C2-C4-C5 -155°; C6-C7-C8-N9 -43°; C7-C8-N9-H21 177°	0.003